# Bond dissociation enthalpies (calculated, gas phase, 298.15 K, some bonds left out, machine-learned potential, ±0.03 eV)

## Cc1ccc(Oc2nnon2)c2ccc(Cl)c(N(C)C)c12

| bond | radicals formed | bond dissociation enthalpy (eV) |
| --- | --- | --- |
| C-C | methyl radical, [CH3] + CN(C)c1c(Cl)ccc2c(Oc3nnon3)cc[c]c12 | 4.338 |
| C-O | Cc1ccc([O])c2ccc(Cl)c(N(C)C)c12 + [c]1nnon1 | 3.547 |
| C-Cl | Cc1ccc(Oc2nnon2)c2cc[c]c(N(C)C)c12 + chlorine atom, [Cl] | 4.032 |
| C-N | Cc1ccc(Oc2nnon2)c2ccc(Cl)[c]c12 + C[N]C | 3.774 |
| C-N | C[N]c1c(Cl)ccc2c(Oc3nnon3)ccc(C)c12 + methyl radical, [CH3] | 2.961 |
| C-H | [CH2]c1ccc(Oc2nnon2)c2ccc(Cl)c(N(C)C)c12 + hydrogen atom, [H] | 3.861 |
| C-H | Cc1[c]cc(Oc2nnon2)c2ccc(Cl)c(N(C)C)c12 + hydrogen atom, [H] | 4.887 |
| C-H | Cc1c[c]c(Oc2nnon2)c2ccc(Cl)c(N(C)C)c12 + hydrogen atom, [H] | 4.935 |
| C-H | Cc1ccc(Oc2nnon2)c2[c]cc(Cl)c(N(C)C)c12 + hydrogen atom, [H] | 4.928 |
| C-H | Cc1ccc(Oc2nnon2)c2c[c]c(Cl)c(N(C)C)c12 + hydrogen atom, [H] | 4.954 |
| C-H | [CH2]N(C)c1c(Cl)ccc2c(Oc3nnon3)ccc(C)c12 + hydrogen atom, [H] | 3.942 |

## Oc1cccc(OCCc2ccccc2)c1

| bond | radicals formed | bond dissociation enthalpy (eV) |
| --- | --- | --- |
| C-O | hydroxyl radical, [OH] + [c]1cccc(OCCc2ccccc2)c1 | 4.832 |
| C-O | Oc1c[c]ccc1 + [O]CCc1ccccc1 | 4.437 |
| C-O | [O]c1cccc(O)c1 + [CH2]Cc1ccccc1 | 2.933 |
| C-C | [CH2]Oc1cccc(O)c1 + benzyl radical, [CH2]c1ccccc1 | 3.318 |
| C-C | [CH2]COc1cccc(O)c1 + phenyl radical, [c]1ccccc1 | 4.503 |
| O-H | [O]c1cccc(OCCc2ccccc2)c1 + hydrogen atom, [H] | 3.747 |
| C-H | Oc1[c]ccc(OCCc2ccccc2)c1 + hydrogen atom, [H] | 4.957 |
| C-H | Oc1c[c]cc(OCCc2ccccc2)c1 + hydrogen atom, [H] | 4.883 |
| C-H | Oc1cc[c]c(OCCc2ccccc2)c1 + hydrogen atom, [H] | 4.934 |
| C-H | Oc1cccc(O[CH]Cc2ccccc2)c1 + hydrogen atom, [H] | 4.194 |
| C-H | Oc1cccc(OC[CH]c2ccccc2)c1 + hydrogen atom, [H] | 3.897 |
| C-H | Oc1cccc(OCCc2[c]cccc2)c1 + hydrogen atom, [H] | 4.883 |
| C-H | Oc1cccc(OCCc2c[c]ccc2)c1 + hydrogen atom, [H] | 4.883 |
| C-H | Oc1cccc(OCCc2cc[c]cc2)c1 + hydrogen atom, [H] | 4.897 |
| C-H | Oc1[c]c(OCCc2ccccc2)ccc1 + hydrogen atom, [H] | 4.941 |

## C#Cc1cccc(C(=O)NCC)c1

| bond | radicals formed | bond dissociation enthalpy (eV) |
| --- | --- | --- |
| C-C | [C]#C + CCNC(=O)c1c[c]ccc1 | 6.058 |
| C-C | C#Cc1c[c]ccc1 + CCN[C]=O | 4.385 |
| C-N | C#Cc1cccc([C]=O)c1 + CC[NH] | 4.191 |
| C-N | C#Cc1cccc(C([NH])=O)c1 + ethyl radical, [CH2]C | 4.102 |
| C-C | C#Cc1cccc(C(=O)N[CH2])c1 + methyl radical, [CH3] | 3.615 |
| C-H | [C]#Cc1cccc(C(=O)NCC)c1 + hydrogen atom, [H] | 5.678 |
| C-H | C#Cc1[c]ccc(C(=O)NCC)c1 + hydrogen atom, [H] | 4.950 |
| C-H | C#Cc1c[c]cc(C(=O)NCC)c1 + hydrogen atom, [H] | 4.901 |
| C-H | C#Cc1cc[c]c(C(=O)NCC)c1 + hydrogen atom, [H] | 4.827 |
| N-H | C#Cc1cccc(C(=O)[N]CC)c1 + hydrogen atom, [H] | 4.616 |
| C-H | C#Cc1cccc(C(=O)N[CH]C)c1 + hydrogen atom, [H] | 4.010 |
| C-H | C#Cc1cccc(C(=O)NC[CH2])c1 + hydrogen atom, [H] | 4.434 |
| C-H | C#Cc1[c]c(C(=O)NCC)ccc1 + hydrogen atom, [H] | 4.852 |

## COC(=O)CC=Cc1cccc(NC(C)=O)c1

| bond | radicals formed | bond dissociation enthalpy (eV) |
| --- | --- | --- |
| C-O | methyl radical, [CH3] + CC(=O)Nc1cccc(C=CCC([O])=O)c1 | 3.811 |
| C-O | methoxy radical, C[O] + CC(=O)Nc1cccc(C=CC[C]=O)c1 | 4.345 |
| C-C | CO[C]=O + [CH2]C=Cc1cccc(NC(C)=O)c1 | 3.215 |
| C-C | [CH2]C(=O)OC + [CH]=Cc1cccc(NC(C)=O)c1 | 4.210 |
| C-C | [CH]=CCC(=O)OC + CC(=O)Nc1c[c]ccc1 | 5.079 |
| C-N | COC(=O)CC=Cc1c[c]ccc1 + CC([NH])=O | 4.767 |
| C-N | COC(=O)CC=Cc1cccc([NH])c1 + acetyl radical, C[C]=O | 3.603 |
| C-C | COC(=O)CC=Cc1cccc(N[C]=O)c1 + methyl radical, [CH3] | 3.814 |
| C-H | [CH2]OC(=O)CC=Cc1cccc(NC(C)=O)c1 + hydrogen atom, [H] | 4.322 |
| C-H | COC(=O)[CH]C=Cc1cccc(NC(C)=O)c1 + hydrogen atom, [H] | 3.343 |
| C-H | COC(=O)C[C]=Cc1cccc(NC(C)=O)c1 + hydrogen atom, [H] | 4.734 |
| C-H | COC(=O)CC=[C]c1cccc(NC(C)=O)c1 + hydrogen atom, [H] | 4.558 |
| C-H | COC(=O)CC=Cc1[c]ccc(NC(C)=O)c1 + hydrogen atom, [H] | 4.912 |
| C-H | COC(=O)CC=Cc1c[c]cc(NC(C)=O)c1 + hydrogen atom, [H] | 4.880 |
| C-H | COC(=O)CC=Cc1cc[c]c(NC(C)=O)c1 + hydrogen atom, [H] | 4.922 |
| N-H | COC(=O)CC=Cc1cccc([N]C(C)=O)c1 + hydrogen atom, [H] | 4.176 |
| C-H | [CH2]C(=O)Nc1cccc(C=CCC(=O)OC)c1 + hydrogen atom, [H] | 4.242 |
| C-H | COC(=O)CC=Cc1[c]c(NC(C)=O)ccc1 + hydrogen atom, [H] | 4.794 |

## C=CC(OC(C)=N)c1ccncc1

| bond | radicals formed | bond dissociation enthalpy (eV) |
| --- | --- | --- |
| C-C | vinyl radical, [CH]=C + CC(=N)O[CH]c1ccncc1 | 3.751 |
| C-O | C=C[CH]c1ccncc1 + CC(=N)[O] | 2.522 |
| C-O | C=CC([O])c1ccncc1 + C[C]=N | 4.292 |
| C-C | C=CC(O[C]=N)c1ccncc1 + methyl radical, [CH3] | 4.133 |
| C-C | C=C[CH]OC(C)=N + [c]1ccncc1 | 3.720 |
| C-H | [CH]=CC(OC(C)=N)c1ccncc1 + hydrogen atom, [H] | 4.855 |
| C-H | C=[C]C(OC(C)=N)c1ccncc1 + hydrogen atom, [H] | 4.741 |
| C-H | C=C[C](OC(C)=N)c1ccncc1 + hydrogen atom, [H] | 3.434 |
| C-H | [CH2]C(=N)OC(C=C)c1ccncc1 + hydrogen atom, [H] | 4.176 |
| N-H | C=CC(OC(C)=[N])c1ccncc1 + hydrogen atom, [H] | 4.269 |
| C-H | C=CC(OC(C)=N)c1[c]cncc1 + hydrogen atom, [H] | 4.927 |
| C-H | C=CC(OC(C)=N)c1c[c]ncc1 + hydrogen atom, [H] | 4.651 |

## CSC1CCCOC1C=O

| bond | radicals formed | bond dissociation enthalpy (eV) |
| --- | --- | --- |
| C-S | methyl radical, [CH3] + O=CC1OCCCC1[S] | 3.202 |
| C-S | C[S] + O=CC1[CH]CCCO1 | 3.148 |
| C-C | CSC1[CH]OCCC1 + formyl radical, [CH]=O | 3.447 |
| C-H | [CH2]SC1CCCOC1C=O + hydrogen atom, [H] | 4.083 |
| C-H | CS[C]1CCCOC1C=O + hydrogen atom, [H] | 4.112 |
| C-H | CSC1[CH]CCOC1C=O + hydrogen atom, [H] | 4.284 |
| C-H | CSC1C[CH]COC1C=O + hydrogen atom, [H] | 4.368 |
| C-H | CSC1CC[CH]OC1C=O + hydrogen atom, [H] | 4.187 |
| C-H | CSC1CCCOC1[C]=O + hydrogen atom, [H] | 3.940 |

## C=CC(CCc1ccccc1)CCC1CC1

| bond | radicals formed | bond dissociation enthalpy (eV) |
| --- | --- | --- |
| C-C | vinyl radical, [CH]=C + [CH](CCc1ccccc1)CCC1CC1 | 4.287 |
| C-C | C=C[CH]CCC1CC1 + [CH2]Cc1ccccc1 | 3.288 |
| C-C | [CH2]C(C=C)CCC1CC1 + benzyl radical, [CH2]c1ccccc1 | 3.403 |
| C-C | [CH2]CC(C=C)CCC1CC1 + phenyl radical, [c]1ccccc1 | 4.480 |
| C-C | C=C[CH]CCc1ccccc1 + [CH2]CC1CC1 | 3.265 |
| C-C | [CH2]C(C=C)CCc1ccccc1 + [CH2]C1CC1 | 3.770 |
| C-C | [CH2]CC(C=C)CCc1ccccc1 + [CH]1CC1 | 4.264 |
| C-H | [CH]=CC(CCc1ccccc1)CCC1CC1 + hydrogen atom, [H] | 4.819 |
| C-H | C=[C]C(CCc1ccccc1)CCC1CC1 + hydrogen atom, [H] | 4.666 |
| C-H | C=C[C](CCc1ccccc1)CCC1CC1 + hydrogen atom, [H] | 3.645 |
| C-H | C=CC([CH]Cc1ccccc1)CCC1CC1 + hydrogen atom, [H] | 4.311 |
| C-H | C=CC(C[CH]c1ccccc1)CCC1CC1 + hydrogen atom, [H] | 3.835 |
| C-H | C=CC(CCc1[c]cccc1)CCC1CC1 + hydrogen atom, [H] | 4.869 |
| C-H | C=CC(CCc1c[c]ccc1)CCC1CC1 + hydrogen atom, [H] | 4.872 |
| C-H | C=CC(CCc1cc[c]cc1)CCC1CC1 + hydrogen atom, [H] | 4.893 |
| C-H | C=CC([CH]CC1CC1)CCc1ccccc1 + hydrogen atom, [H] | 4.298 |
| C-H | C=CC(C[CH]C1CC1)CCc1ccccc1 + hydrogen atom, [H] | 4.256 |
| C-H | C=CC(CC[C]1CC1)CCc1ccccc1 + hydrogen atom, [H] | 4.603 |
| C-H | C=CC(CCc1ccccc1)CCC1[CH]C1 + hydrogen atom, [H] | 4.714 |

## COC(=O)c1cccc2cc(O)[nH]c12

| bond | radicals formed | bond dissociation enthalpy (eV) |
| --- | --- | --- |
| C-O | methyl radical, [CH3] + [O]C(=O)c1cccc2cc(O)[nH]c12 | 3.869 |
| C-O | methoxy radical, C[O] + O=[C]c1cccc2cc(O)[nH]c12 | 4.387 |
| C-C | CO[C]=O + Oc1cc2ccc[c]c2[nH]1 | 4.918 |
| C-O | COC(=O)c1cccc2c[c][nH]c12 + hydroxyl radical, [OH] | 5.087 |
| C-H | [CH2]OC(=O)c1cccc2cc(O)[nH]c12 + hydrogen atom, [H] | 4.298 |
| C-H | COC(=O)c1[c]ccc2cc(O)[nH]c12 + hydrogen atom, [H] | 4.953 |
| C-H | COC(=O)c1c[c]cc2cc(O)[nH]c12 + hydrogen atom, [H] | 4.908 |
| C-H | COC(=O)c1cc[c]c2cc(O)[nH]c12 + hydrogen atom, [H] | 4.899 |
| C-H | COC(=O)c1cccc2[c]c(O)[nH]c12 + hydrogen atom, [H] | 5.243 |
| O-H | COC(=O)c1cccc2cc([O])[nH]c12 + hydrogen atom, [H] | 3.083 |
| N-H | COC(=O)c1cccc2c1[N]C(O)=C2 + hydrogen atom, [H] | 3.955 |